Electron affinities of radicals, computed (isolated molecules, 298.15 K, machine-learned potential, ±0.5 kcal/mol)

{"radical": "C#CCCCCC[NH]", "anion": "C#CCCCCC[NH-]", "electron_affinity_kcal_per_mol": 19.5}
{"radical": "C#CCCCC[CH]C#N", "anion": "C#CCCCC[CH-]C#N", "electron_affinity_kcal_per_mol": 36.0}
{"radical": "[C]#CCCCC", "anion": "[C-]#CCCCC", "electron_affinity_kcal_per_mol": 66.2}
{"radical": "[C]#CCCCCC1CC1", "anion": "[C-]#CCCCCC1CC1", "electron_affinity_kcal_per_mol": 66.8}
{"radical": "[C]#CCCCCCC=C", "anion": "[C-]#CCCCCCC=C", "electron_affinity_kcal_per_mol": 68.4}
{"radical": "[C]#CCCCCCF", "anion": "[C-]#CCCCCCF", "electron_affinity_kcal_per_mol": 70.1}
{"radical": "[C]#CCCCCCN", "anion": "[C-]#CCCCCCN", "electron_affinity_kcal_per_mol": 71.0}
{"radical": "[C]#CCCCCCC#N", "anion": "[C-]#CCCCCCC#N", "electron_affinity_kcal_per_mol": 76.1}